**Enthalpies of isomers (calculated, isolated molecules, 298.15 K)**

**C14H26OS (±1.1 kJ/mol)**

{"isomer": "CC(C)[C@@H](CO)[C@@H]1CC[C@@H]2CCSC[C@@H]2C1", "enthalpy_above_the_lowest_of_these_kj_per_mol": 35.3}
{"isomer": "CC(C)[C@@H](CO)[C@H]1CC[C@@H]2CCSC[C@@H]2C1", "enthalpy_above_the_lowest_of_these_kj_per_mol": 17.7}
{"isomer": "CC(C)[C@@H](CO)[C@@H]1CC[C@H]2CCSC[C@H]2C1", "enthalpy_above_the_lowest_of_these_kj_per_mol": 13.0}
{"isomer": "CC(C)[C@@H](CO)[C@H]1CC[C@@H]2CCSC[C@H]2C1", "enthalpy_above_the_lowest_of_these_kj_per_mol": 0.0}

**C8H14O2S (±0.9 kJ/mol)**

{"isomer": "C[C@@H]1CSCCC[C@H]1C(=O)O", "enthalpy_above_the_lowest_of_these_kj_per_mol": 9.1}
{"isomer": "C[C@@H]1CSCCC[C@@H]1C(=O)O", "enthalpy_above_the_lowest_of_these_kj_per_mol": 0.0}

**C8H11F2NO (±0.9 kJ/mol)**

{"isomer": "CC#CC/N=C(/CC(F)F)OC", "enthalpy_above_the_lowest_of_these_kj_per_mol": 21.9}
{"isomer": "CC#CC/N=C(\\CC(F)F)OC", "enthalpy_above_the_lowest_of_these_kj_per_mol": 0.0}

**C5H8ClF2NS (±0.8 kJ/mol)**

{"isomer": "C[C@@]1(C(F)F)SCN[C@@H]1Cl", "enthalpy_above_the_lowest_of_these_kj_per_mol": 2.1}
{"isomer": "C[C@@]1(C(F)F)SCN[C@H]1Cl", "enthalpy_above_the_lowest_of_these_kj_per_mol": 0.0}

**C15H12N2O2S (±4 kJ/mol)**

{"isomer": "C=Cc1cncc2cc(S(=O)(=O)c3ccccc3)[nH]c12", "enthalpy_above_the_lowest_of_these_kj_per_mol": 116.7}
{"isomer": "Cc1ccncc1S(=O)(=O)c1cccc2cccnc12", "enthalpy_above_the_lowest_of_these_kj_per_mol": 66.6}
{"isomer": "O=S(=O)(Nc1ccc2cnccc2c1)c1ccccc1", "enthalpy_above_the_lowest_of_these_kj_per_mol": 32.6}
{"isomer": "O=S(=O)(Nc1ccccc1)c1ccc2cccnc2c1", "enthalpy_above_the_lowest_of_these_kj_per_mol": 31.0}
{"isomer": "O=S(=O)(Nc1ccccc1)c1ccc2ncccc2c1", "enthalpy_above_the_lowest_of_these_kj_per_mol": 27.9}
{"isomer": "Nc1ccccc1S(=O)(=O)c1ccc2cccnc2c1", "enthalpy_above_the_lowest_of_these_kj_per_mol": 22.7}
{"isomer": "O=S(=O)(Nc1ccc2ccccc2n1)c1ccccc1", "enthalpy_above_the_lowest_of_these_kj_per_mol": 4.4}
{"isomer": "CC(=O)Nc1cccc2c(Oc3nccs3)cccc12", "enthalpy_above_the_lowest_of_these_kj_per_mol": 0.0}

**C8H16O2 (±0.8 kJ/mol)**

{"isomer": "CC(C)[C@@H]1CCC[C@H](O)O1", "enthalpy_above_the_lowest_of_these_kj_per_mol": 1.0}
{"isomer": "CC(C)[C@@H]1CCC[C@@H](O)O1", "enthalpy_above_the_lowest_of_these_kj_per_mol": 0.0}